Geometry (calculated, gas phase, Å, at the energy minimum)

19
C7H9ClO2
H 0.83 -1.01 -0.48
C -0.64 0.61 -1.92
C 0.51 -0.36 1.58
O -0.09 -0.15 -2.68
H -0.03 0.36 2.19
H -0.76 1.84 -4.23
C 0.31 -0.29 0.15
H -1.03 1.35 0.11
O -1.49 1.58 -2.31
H 2.56 -1.28 3.90
C 1.30 -1.27 2.17
C -1.70 1.64 -3.72
C -0.48 0.61 -0.45
Cl 0.92 -2.91 4.28
H -2.40 2.45 -3.87
C 1.50 -1.33 3.64
H 0.95 -0.55 4.15
H 1.82 -2.00 1.56
H -2.10 0.70 -4.08

Structure: COC(=O)/C=C/C=C/CCl

19
C7H9ClO2
C -0.20 -0.09 -0.55
C 0.86 0.13 -3.42
C -0.94 -0.44 -1.75
O -0.63 0.01 2.99
H 0.36 1.41 4.16
H 0.79 0.96 -4.11
H -1.74 -0.52 0.85
H 0.98 -0.25 4.27
H 1.49 0.41 -2.58
C 0.07 0.19 1.85
C 0.09 0.36 4.18
Cl 1.73 -1.17 -4.31
C -0.48 -0.35 -3.01
H -1.95 -0.80 -1.60
H -1.13 -0.65 -3.82
C -0.73 -0.18 0.68
O 1.21 0.60 1.83
H 0.82 0.25 -0.63
H -0.60 0.16 5.00

Structure: COC(=O)/C=C/C=C\CCl